Electron affinities of radicals (calculated, gas phase, 298.15 K, machine-learned potential, ±2 kJ/mol):

radical: anion; electron affinity (kJ/mol)
COc1ccc2cccc(C([NH])=O)c2c1: COc1ccc2cccc(C([NH-])=O)c2c1; 301.9
CC(C)(C)C([O])=CC(=O)Cc1ccco1: CC(C)(C)C([O-])=CC(=O)Cc1ccco1; 292.3
CC(C)(C)C(O)=CC(=O)[CH]c1ccco1: CC(C)(C)C(O)=CC(=O)[CH-]c1ccco1; 212.4
[S]c1coc(C2CC2)n1: [S-]c1coc(C2CC2)n1; 213.6
C1CC2=C(CO1)[N]N=N2: C1Cc2nn[n-]c2CO1; 319.6
[C]#CCCN(C=O)CCN: [C-]#CCCN(C=O)CCN; 326.8
C#CCCN(C=O)CC[NH]: C#CCCN(C=O)CC[NH-]; 134.0
[CH2]C(=O)c1cc(CO)cc(C(C)=O)c1: [CH2-]C(=O)c1cc(CO)cc(C(C)=O)c1; 233.0
CC(=O)c1cc(C[O])cc(C(C)=O)c1: CC(=O)c1cc(C[O-])cc(C(C)=O)c1; 251.9
[NH]Cc1ccccc1OCn1ccnc1[N+](=O)[O-]: [NH-]Cc1ccccc1OCn1ccnc1[N+](=O)[O-]; 190.7
COC1=Nc2ccc(Br)cc2[N]1: COc1nc2ccc(Br)cc2[n-]1; 306.0
[NH]c1ccc(C=CCc2ccccc2)cc1: [NH-]c1ccc(C=CCc2ccccc2)cc1; 179.0
NCC([CH]C=O)C(=O)NCBr: NCC([CH-]C=O)C(=O)NCBr; 275.8